# Isomers (calculated, isolated molecules, 298.15 K)

## C6H9F3N2O2 (±0.02 eV)

isomer                             relative enthalpy (eV)
CC(=O)[C@@H]1CN[C@H](OC(F)(F)F)N1  0.000
O=CC[C@@H]1CN[C@H](OC(F)(F)F)N1    0.260
CN(C)[C@@H]1NC(=O)[C@H]1OC(F)(F)F  0.769

## C9H12ClN3O2 (±0.011 eV)

isomer                               relative enthalpy (eV)
C[C@@H](c1cncnc1)[C@H](Cl)CO/C=N/O   0.000
C[C@@H](c1cncnc1)[C@@H](Cl)CO/C=N/O  0.028
C[C@@H](c1cncnc1)[C@H](Cl)CO/C=N\O   0.057
C[C@@H](c1cncnc1)[C@@H](Cl)CO/C=N\O  0.078

## C10H10ClN (±0.02 eV)

isomer                   relative enthalpy (eV)
N#CC[C@@H](Cl)Cc1ccccc1  0.000
N#CCC[C@@H](Cl)c1ccccc1  0.009
N#CC[C@@H](CCl)c1ccccc1  0.060
N#C[C@@H](CCl)Cc1ccccc1  0.090
CC#C[C@@H](Cl)Cc1ccncc1  1.685
C#CCC[C@@H](Cl)c1ccncc1  1.746